## Calculated acidities (gas phase, 298.15 K, from a machine-learned potential, ±2 kJ/mol)

### CCc1cscc1S(C)(=O)=O

ion formed: atom | deprotonation enthalpy (kJ/mol)
[CH2-]S(=O)(=O)c1cscc1CC: C | 1512

### CC1CCC(=O)C(S(C)(=O)=O)C1

CC1CCC(=O)[C-](S(C)(=O)=O)C1: C | 1431
CC1C[CH-]C(=O)C(S(C)(=O)=O)C1: C | 1473
[CH2-]S(=O)(=O)C1CC(C)CCC1=O: C | 1506

### CC(=O)OOC(=O)CS(C)=O

CC(=O)OOC(=O)[CH-]S(C)=O: C | 1414